# Bond strengths (computed, isolated molecules, 298.15 K, ±0.5 kcal/mol)

## CCSc1nc(Cl)co1

bond: radicals formed | bond dissociation enthalpy (kcal/mol)
C-C: methyl radical, [CH3] + [CH2]Sc1nc(Cl)co1 | 85.4
C-S: ethyl radical, [CH2]C + [S]c1nc(Cl)co1 | 68.7
C-S: CC[S] + Clc1co[c]n1 | 95.9
C-Cl: CCSc1n[c]co1 + chlorine atom, [Cl] | 100.3
C-H: [CH2]CSc1nc(Cl)co1 + hydrogen atom, [H] | 101.0
C-H: C[CH]Sc1nc(Cl)co1 + hydrogen atom, [H] | 95.6
C-H: CCSc1nc(Cl)[c]o1 + hydrogen atom, [H] | 123.4

## Cc1cc(C=O)on1

C-C: methyl radical, [CH3] + O=Cc1c[c]no1 | 111.2
C-C: Cc1c[c]on1 + formyl radical, [CH]=O | 101.9
C-H: [CH2]c1cc(C=O)on1 + hydrogen atom, [H] | 93.9
C-H: Cc1[c]c(C=O)on1 + hydrogen atom, [H] | 122.1
C-H: Cc1cc([C]=O)on1 + hydrogen atom, [H] | 92.4

## FC(F)(F)OC1CCO1

C-F: fluorine atom, [F] + F[C](F)OC1CCO1 | 127.9
C-O: F[C](F)F + [O]C1CCO1 | 100.1
C-O: [O]C(F)(F)F + [CH]1CCO1 | 102.0
C-H: FC(F)(F)O[C]1CCO1 + hydrogen atom, [H] | 98.2
C-H: FC(F)(F)OC1[CH]CO1 + hydrogen atom, [H] | 103.8
C-H: FC(F)(F)OC1C[CH]O1 + hydrogen atom, [H] | 97.9

## N#CC=CC[SiH3]

C-C: [C]#N + [CH]=CC[SiH3] | 134.2
C-C: [CH]=CC#N + [CH2][SiH3] | 103.7
C-Si: [CH2]C=CC#N + [SiH3] | 70.9
C-H: N#C[C]=CC[SiH3] + hydrogen atom, [H] | 108.0
C-H: N#CC=[C]C[SiH3] + hydrogen atom, [H] | 109.7
C-H: N#CC=C[CH][SiH3] + hydrogen atom, [H] | 85.9
Si-H: N#CC=CC[SiH2] + hydrogen atom, [H] | 92.9